Calculated reaction energies (gas phase, 298.15 K, machine-learned potential, ±0.8 kcal/mol)

reaction: ΔH (kcal/mol)
COc1cnccc1C(F)(F)F + O[N+](=O)[O-] → COc1cnc([N+](=O)[O-])cc1C(F)(F)F + O: -27.8
COc1cnccc1C(F)(F)F + ClCl → FC(F)(F)c1ccncc1OCCl + Cl: -28.9
COc1cnccc1C(F)(F)F + C → COc1cnccc1C + FC(F)F: 1.3
COc1cnccc1C(F)(F)F + O[N+](=O)[O-] → COc1c(C(F)(F)F)ccnc1[N+](=O)[O-] + O: -21.4
COc1cnccc1C(F)(F)F + ClCl → COc1c(C(F)(F)F)ccnc1Cl + Cl: -27.1
COc1cnccc1C(F)(F)F + ClCl → COc1cnc(Cl)cc1C(F)(F)F + Cl: -29.5